# Conformers (calculated, gas phase, atoms numbered as in the SMILES, hydrogens last, ±0.004 eV)

## CC(=O)Nc1ccn(C(=O)Oc2snc(N)c2C#N)n1

| conformer | shape | ΔE (eV) |
| --- | --- | --- |
| 1 | C1-C2-N4-C5 -179°; C2-N4-C5-C6 1°; C7-N8-C9-O10 0°; N8-C9-O11-C12 -180°; C9-O11-C12-S13 -1° | 0.000 |
| 2 | C1-C2-N4-C5 0°; C2-N4-C5-C6 -180°; C7-N8-C9-O10 0°; N8-C9-O11-C12 -180°; C9-O11-C12-S13 0° | 0.133 |
| 3 | C1-C2-N4-C5 177°; C2-N4-C5-C6 3°; C7-N8-C9-O10 0°; N8-C9-O11-C12 -178°; C9-O11-C12-S13 -117° | 0.153 |
| 4 | C1-C2-N4-C5 1°; C2-N4-C5-C6 -177°; C7-N8-C9-O10 -180°; N8-C9-O11-C12 -180°; C9-O11-C12-S13 1° | 0.165 |
| 5 | C1-C2-N4-C5 -179°; C2-N4-C5-C6 -2°; C7-N8-C9-O10 -180°; N8-C9-O11-C12 -178°; C9-O11-C12-S13 -117° | 0.209 |

## O[C@H](c1ccco1)[C@H]1CCC[C@H]2CCC[C@H]21

| conformer | shape | ΔE (eV) |
| --- | --- | --- |
| 1 | H17-O1-C2-C3 -50°; O1-C2-C3-C4 -40°; O1-C2-C8-C9 177°; C2 on C8 equatorial; C13 on C12 equatorial; C15 on C16 axial | 0.000 |
| 2 | H17-O1-C2-C3 66°; O1-C2-C3-C4 3°; O1-C2-C8-C9 -55°; C2 on C8 equatorial; C13 on C12 equatorial; C15 on C16 axial | 0.025 |
| 3 | H17-O1-C2-C3 -60°; O1-C2-C3-C4 -12°; O1-C2-C8-C9 -58°; C2 on C8 equatorial; C13 on C12 equatorial; C15 on C16 axial | 0.033 |
| 4 | H17-O1-C2-C3 -43°; O1-C2-C3-C4 -47°; O1-C2-C8-C9 66°; C2 on C8 equatorial; C13 on C12 equatorial; C15 on C16 axial | 0.056 |
| 5 | H17-O1-C2-C3 61°; O1-C2-C3-C4 -50°; O1-C2-C8-C9 -179°; C2 on C8 equatorial; C13 on C12 equatorial; C15 on C16 axial | 0.081 |